# Geometry, calculated (isolated molecules, Å, at the energy minimum)

27
C12H12N2O
O 3.4233 0.7370 0.0071
C -0.7568 -0.5824 -0.1938
H -0.1486 1.7979 0.9602
C -1.1111 -2.6695 0.9706
H 0.8166 -1.8473 0.5373
H 4.2317 0.4551 -0.4228
H 2.5768 1.5522 -1.7046
H -2.5331 0.4504 -0.8188
C -3.0026 -1.3678 0.2092
H 1.1664 0.6586 1.2170
C 0.7173 1.3318 0.4883
C -3.3858 -3.4798 1.3890
C -2.4919 -2.4948 0.8524
H 1.0867 -0.0542 -1.1123
H -0.7226 -3.5481 1.4642
C -0.2539 -1.7147 0.4480
C 1.7258 2.4021 0.0851
C 0.2250 0.4599 -0.6823
N -4.1072 -4.2750 1.8233
C -0.3475 1.3044 -1.7348
H 2.0964 2.8808 0.9918
H 3.6562 2.6314 -0.8203
N -0.7939 2.0048 -2.5397
H 1.2402 3.1728 -0.5161
H -4.0713 -1.2432 0.1156
C 2.8982 1.8547 -0.7031
C -2.1343 -0.4171 -0.3107

Structure: N#Cc1ccc([C@@H](C#N)CCCO)cc1

43
C10H25BN2O4Si
O -2.7643 -3.7454 -1.0458
H -2.3312 3.0971 -2.3376
H 2.7630 -0.6910 -1.4385
H 0.5288 0.9714 -2.6993
H -2.1693 -2.8543 -3.1475
H -1.3235 -3.2298 1.3822
O 0.1485 -1.4724 2.4747
H -1.3796 -1.5230 4.5074
H -1.4472 -2.9780 3.7912
H -0.8349 3.5625 -3.1816
C -0.1250 -1.1616 -0.3173
H -2.8792 -2.3922 1.4719
C -1.2780 -1.4475 2.4962
N -1.7711 -2.0209 3.7184
O -1.8042 -2.2223 -2.5243
H -0.0416 -0.9253 -1.3796
C -1.8070 -2.2477 1.3145
H 1.0620 3.2776 0.7172
H 0.5780 -1.9774 -0.1234
C 0.7714 -0.3244 1.9168
H -1.5278 1.9429 -3.4281
H 3.8674 2.8935 -0.0624
C 3.0206 0.2029 -0.8691
C 0.6312 1.7715 -1.9530
H 1.2269 2.5698 -2.4153
H 3.5851 -0.1149 0.0091
H -2.9070 -3.9494 -0.1213
B -2.0651 -2.5849 -1.2355
H 0.6643 0.5262 2.6008
H 2.2149 2.3618 1.6748
O -0.6516 2.2614 -1.5814
C -1.5673 -1.6391 -0.0685
C 0.2633 0.0627 0.5301
H -2.1937 -0.7392 -0.1497
H -1.6198 -0.4089 2.4499
H 3.2098 4.2759 0.4646
Si 1.4846 1.1566 -0.3906
C 1.9550 2.6514 0.6482
H 3.6804 0.8112 -1.4898
H 1.8293 -0.5927 1.8872
H -0.6327 0.6836 0.6376
C -1.3689 2.7403 -2.6956
N 3.0058 3.4221 -0.0377

Structure: COC[Si@@](C)(CN)[C@@H]1CO[C@H](N)C[C@H](B(O)O)C1

43
C10H25BN2O4Si
H 0.2501 0.7866 1.8711
H 1.2157 -1.3440 2.4831
C 2.6639 -0.7596 -0.3264
H 0.4124 -2.2131 -2.2285
H 1.0986 -4.5076 -1.8290
C 1.4357 -3.8436 3.0882
H 2.7666 -0.3360 -1.3264
C 0.7891 -2.0353 1.7425
N 0.1388 4.1475 0.8567
H 1.4915 -4.1320 -0.2899
C -0.7076 3.1167 -1.1678
H 1.9116 -3.1807 3.8168
O -1.0242 2.1310 1.0761
H -0.8268 -0.1957 -2.1748
C 0.0523 1.2045 0.8835
H -4.6108 1.1851 -2.1394
H -1.9209 3.7803 0.4823
H 0.4034 -4.0256 3.4020
H -1.3332 2.0180 -2.8639
H 1.9747 -4.7865 3.0536
N 1.4009 -3.7560 -1.2247
O -3.3502 1.4550 -0.1510
C -0.4497 0.6173 -1.5496
B -2.8632 1.5719 -1.4148
H 3.3376 -1.6135 -0.2581
H 0.4078 4.8695 0.2035
C -0.9341 3.3372 0.3248
H -0.1310 4.5873 1.7255
H -1.0842 4.0055 -1.6797
Si 0.9174 -1.3229 -0.0071
H -2.6430 1.5846 0.5021
C 0.4234 -2.6595 -1.2305
H 0.3722 3.0874 -1.3488
H 0.9448 1.7520 0.5743
O -3.7288 1.3918 -2.4578
H -1.2783 -0.3057 0.2158
O 1.4767 -3.2805 1.7961
C -0.3146 0.1086 -0.1075
H -0.2657 -2.1775 2.0204
H -0.6100 -2.9735 -1.0231
H 2.9840 -0.0073 0.3961
C -1.3418 1.8589 -1.7821
H 0.5490 0.8593 -1.9335

Structure: COC[Si@@](C)(CN)[C@H]1CO[C@@H](N)C[C@H](B(O)O)C1